Calculated bonds broken and formed (isolated molecules, 298.15 K, bond dissociation enthalpies in kJ/mol, machine-learned potential, ±2 kJ/mol)

C#Cc1cocc1C(=O)OC + ClCl (chlorine) → Cl (hydrogen chloride) + C#Cc1c(C(=O)OC)coc1Cl
Broken: H-C in C#Cc1cocc1C(=O)OC 506.9, Cl-Cl in ClCl (chlorine) 242.0
Formed: H-Cl in Cl (hydrogen chloride) 431.1, C-Cl in C#Cc1c(C(=O)OC)coc1Cl 426.6
ΔH = 748.9 - 857.7 = -108.8 kJ/mol

CCc1cnccn1 + N (ammonia) → Nc1cnccn1 + CC (ethane)
Broken: C-C in CCc1cnccn1 416.0, N-H in N (ammonia) 448.6
Formed: C-N in Nc1cnccn1 439.9, C-H in CC (ethane) 422.8
ΔH = 864.6 - 862.7 = 1.9 kJ/mol